**Bond dissociation enthalpies (computed, gas phase, 298.15 K, from a machine-learned potential, ±0.5 kcal/mol)**

**O=CC1CCC=C1CF**

| bond | radicals formed | bond dissociation enthalpy (kcal/mol) |
| --- | --- | --- |
| C-C | [CH]=O + FCC1=CCC[CH]1 | 69.3 |
| C-C | O=CC1[C]=CCC1 + [CH2]F | 107.1 |
| C-F | [CH2]C1=CCCC1C=O + [F] | 96.8 |
| C-H | O=[C]C1CCC=C1CF + [H] | 88.7 |
| C-H | O=C[C]1CCC=C1CF + [H] | 76.4 |
| C-H | O=CC1[CH]CC=C1CF + [H] | 97.2 |
| C-H | O=CC1C[CH]C=C1CF + [H] | 84.7 |
| C-H | O=CC1CC[C]=C1CF + [H] | 114.4 |
| C-H | O=CC1CCC=C1[CH]F + [H] | 85.3 |

**O=[N+]([O-])C1=CCCC1**

| bond | radicals formed | bond dissociation enthalpy (kcal/mol) |
| --- | --- | --- |
| C-H | O=[N+]([O-])C1=[C]CCC1 + [H] | 116.8 |
| C-H | O=[N+]([O-])C1=C[CH]CC1 + [H] | 80.8 |
| C-H | O=[N+]([O-])C1=CC[CH]C1 + [H] | 97.1 |
| C-H | O=[N+]([O-])C1=CCC[CH]1 + [H] | 86.5 |
| C-N | O=[N+][O-] + [C]1=CCCC1 | 75.8 |

**O=[N+]([O-])C1C=CCC1**

| bond | radicals formed | bond dissociation enthalpy (kcal/mol) |
| --- | --- | --- |
| C-H | O=[N+]([O-])[C]1C=CCC1 + [H] | 82.4 |
| C-H | O=[N+]([O-])C1[C]=CCC1 + [H] | 116.1 |
| C-H | O=[N+]([O-])C1C=[C]CC1 + [H] | 114.3 |
| C-H | O=[N+]([O-])C1C=C[CH]C1 + [H] | 85.6 |
| C-H | O=[N+]([O-])C1[CH]CC=C1 + [H] | 98.4 |
| C-N | O=[N+][O-] + [CH]1C=CCC1 | 47.9 |

**O=[N+]([O-])C1CCC=C1Cc1ccccc1**

| bond | radicals formed | bond dissociation enthalpy (kcal/mol) |
| --- | --- | --- |
| C-C | O=[N+]([O-])C1[C]=CCC1 + [CH2]c1ccccc1 | 97.1 |
| C-C | [CH2]C1=CCCC1[N+](=O)[O-] + [c]1ccccc1 | 90.4 |
| C-H | O=[N+]([O-])[C]1CCC=C1Cc1ccccc1 + [H] | 84.2 |
| C-H | O=[N+]([O-])C1[CH]CC=C1Cc1ccccc1 + [H] | 99.0 |
| C-H | O=[N+]([O-])C1C[CH]C=C1Cc1ccccc1 + [H] | 85.5 |
| C-H | O=[N+]([O-])C1CC[C]=C1Cc1ccccc1 + [H] | 114.3 |
| C-H | O=[N+]([O-])C1CCC=C1[CH]c1ccccc1 + [H] | 82.5 |
| C-H | O=[N+]([O-])C1CCC=C1Cc1[c]cccc1 + [H] | 112.7 |
| C-H | O=[N+]([O-])C1CCC=C1Cc1c[c]ccc1 + [H] | 112.5 |
| C-H | O=[N+]([O-])C1CCC=C1Cc1cc[c]cc1 + [H] | 112.9 |
| C-N | O=[N+][O-] + [CH]1CCC=C1Cc1ccccc1 | 50.8 |